Tautomeric equilibria, calculated (gas phase, 298.15 K, machine-learned potential, ±1.5 kJ/mol)

tautomer A	tautomer B	ΔH (A to B) (kJ/mol)	ΔG (A to B) (kJ/mol)	B at equilibrium (%)
CC(C)CC(=O)Cc1ccc(F)cc1	CC(C)C=C(O)Cc1ccc(F)cc1	47	46	<1
CC(C)CC(=O)Cc1ccc(F)cc1	CC(C)CC(O)=Cc1ccc(F)cc1	32	33	<1
CC(=O)NCC(=O)S	CC(=O)NC=C(O)S	56	60	<1
CC(=O)NCC(=O)S	CC(O)=NC=C(O)S	102	105	<1
CC(=O)NCC(=O)S	CC(O)=NCC(O)=S	70	74	<1
CC(=O)NCC(=O)S	C=C(O)NCC(=O)S	103	109	<1
NC(=O)c1ccc(Cl)o1	N=C(O)c1ccc(Cl)o1	50	53	<1
CC(=O)Nc1cc(CC#N)[nH]n1	CC(=O)N=C1CC(CC#N)=NN1	64	65	<1
CC(=O)Nc1cc(CC#N)[nH]n1	CC(=O)NC1=NN=C(CC#N)C1	63	62	<1
CC(=O)Nc1cc(CC#N)[nH]n1	CC(O)=Nc1cc(CC#N)[nH]n1	28	31	<1
CC(=O)Nc1cc(CC#N)[nH]n1	C=C(O)N=c1cc(CC#N)[nH][nH]1	181	185	<1
N#Cc1cc(S)[nH]n1	N#CC1=NN=C(S)C1	82	82	<1
N#Cc1cc(S)[nH]n1	N#CC1=NNC(=S)C1	45	46	<1
N#Cc1cc(S)[nH]n1	N#Cc1cc(=S)[nH][nH]1	65	67	<1
N#Cc1cc(S)[nH]n1	N#Cc1cc(S)n[nH]1	4	3	21
CC(=O)OCOC=O	C=C(O)OCOC=O	106	113	<1
O=C(NCCl)c1cccc(C2CC2)c1	OC(=NCCl)c1cccc(C2CC2)c1	55	56	<1